Calculated bond dissociation enthalpies of COc1cc(NCC2CCNCN2)ccc1C(F)(F)F (gas phase, 298.15 K, from a machine-learned potential, ±0.7 kcal/mol):

bond	radicals formed	bond dissociation enthalpy (kcal/mol)
C-F	COc1cc(NCC2CCNCN2)ccc1[C](F)F + fluorine atom, [F]	121.4
C-H	COc1cc(NCC2CCNCN2)[c]cc1C(F)(F)F + hydrogen atom, [H]	114.2
C-H	COc1[c]c(NCC2CCNCN2)ccc1C(F)(F)F + hydrogen atom, [H]	113.8
C-H	COc1cc(NCC2CCNCN2)c[c]c1C(F)(F)F + hydrogen atom, [H]	113.6
C-C	COc1[c]ccc(NCC2CCNCN2)c1 + F[C](F)F	111.8
C-N	COc1c[c]ccc1C(F)(F)F + [NH]CC1CCNCN1	103.0
C-O	methoxy radical, C[O] + FC(F)(F)c1[c]cc(NCC2CCNCN2)cc1	101.4
C-H	COc1cc(NCC2[CH]CNCN2)ccc1C(F)(F)F + hydrogen atom, [H]	101.0
C-H	[CH2]Oc1cc(NCC2CCNCN2)ccc1C(F)(F)F + hydrogen atom, [H]	98.6
N-H	COc1cc(NCC2CC[N]CN2)ccc1C(F)(F)F + hydrogen atom, [H]	96.7
N-H	COc1cc(NCC2CCNC[N]2)ccc1C(F)(F)F + hydrogen atom, [H]	96.3
C-H	COc1cc(NCC2CCN[CH]N2)ccc1C(F)(F)F + hydrogen atom, [H]	95.2
C-H	COc1cc(NCC2C[CH]NCN2)ccc1C(F)(F)F + hydrogen atom, [H]	92.2
N-H	COc1cc([N]CC2CCNCN2)ccc1C(F)(F)F + hydrogen atom, [H]	91.6
C-H	COc1cc(NC[C]2CCNCN2)ccc1C(F)(F)F + hydrogen atom, [H]	90.7
C-H	COc1cc(N[CH]C2CCNCN2)ccc1C(F)(F)F + hydrogen atom, [H]	90.6
C-N	COc1cc([NH])ccc1C(F)(F)F + [CH2]C1CCNCN1	77.6
C-C	[CH2]Nc1ccc(C(F)(F)F)c(OC)c1 + [CH]1CCNCN1	77.2
C-O	methyl radical, [CH3] + [O]c1cc(NCC2CCNCN2)ccc1C(F)(F)F	66.9